# Enthalpies of isomers, computed (gas phase, 298.15 K, ±0.3 kcal/mol)

## C6H9F3N2O2

isomer: ΔH relative to the lowest isomer listed (kcal/mol)
CO/C(CC(F)(F)F)=N/CC(N)=O: 0.0
CO/C(CC(F)(F)F)=N\CC(N)=O: 4.1

## C5H12N2O

CN(C)C(=O)CCN: 0.0
CC(=O)CNCCN: 11.5
COC(=N)CN(C)C: 20.8
CN(C)/C=C(\O)CN: 24.7
NC[C@H]1CCN(O)C1: 42.2